# Geometry (calculated, isolated molecules, Å, at the energy minimum)

## COC(=O)[C@]12C[C@]1(OC(F)(F)F)NCCCS2, C9H12F3NO3S

Rotational constants (GHz): 0.824, 0.309, 0.297

29
COC(=O)[C@]12C[C@]1(OC(F)(F)F)NCCCS2
C -0.420 -2.122 -0.354
C 0.863 1.464 -1.380
H -0.680 1.633 0.926
F -1.584 2.154 -2.778
C 1.592 0.428 0.741
O -1.079 0.165 -1.883
H 3.571 0.664 2.414
H -1.495 -2.075 1.463
F -2.192 0.314 -3.722
O 1.391 1.454 1.357
H -0.188 -3.151 -0.082
C 0.996 0.133 -0.605
H 3.645 -1.105 2.656
O 2.397 -0.534 1.187
H -2.621 -0.392 0.126
C 2.999 -0.258 2.458
C -0.873 -1.365 0.911
H -0.022 -1.166 1.563
S 1.102 -1.525 -1.200
C -0.356 0.826 -0.857
H 0.967 1.432 -2.453
H -1.227 -2.138 -1.083
C -1.988 0.906 -2.553
C -1.777 -0.117 0.757
F -3.161 0.971 -1.928
H 2.234 -0.167 3.224
N -1.208 1.137 0.221
H 1.294 2.308 -0.865
H -2.182 0.127 1.738

## COC(=O)[C@]12C[C@@]1(OC(F)(F)F)NCCCS2, C9H12F3NO3S

Rotational constants (GHz): 0.540, 0.412, 0.285

29
COC(=O)[C@]12C[C@@]1(OC(F)(F)F)NCCCS2
H 2.630 -2.714 0.034
F -2.298 1.964 1.510
H -2.578 -0.118 -0.315
C -1.828 -0.682 0.216
O 0.819 -0.195 -2.369
O -1.377 0.268 -2.376
H -2.179 -1.511 0.812
C -1.127 2.357 1.015
C -1.164 0.980 -3.602
H -0.751 0.315 -4.356
H 2.273 -1.084 -0.521
C -0.642 0.064 0.689
N -0.056 -0.157 1.943
O -0.531 1.411 0.256
H -2.140 1.343 -3.899
C 1.404 -0.079 1.991
H 3.213 -1.188 1.827
C -0.499 -0.879 -0.504
C 2.149 -1.363 1.641
H 1.686 0.231 2.997
H -0.423 -0.988 2.381
C 1.994 -1.845 0.206
H -0.478 1.806 -3.436
S 0.328 -2.419 -0.217
H 1.703 0.726 1.319
F -1.334 3.415 0.243
F -0.367 2.746 2.035
H 1.838 -2.158 2.323
C -0.264 -0.247 -1.842

## N#C[C@H](Cl)CCC=O, C5H6ClNO

Rotational constants (GHz): 2.346, 1.124, 0.902

14
N#C[C@H](Cl)CCC=O
C -0.696 0.510 -0.384
N -0.505 -2.931 -0.162
H 1.038 -0.577 -1.129
C -0.788 -1.880 0.229
H 0.964 1.086 -1.636
C 0.769 0.427 -0.787
C 1.726 0.814 0.306
O 1.384 1.141 1.418
C -1.079 -0.518 0.677
H -0.542 -0.327 1.602
Cl -2.818 -0.385 1.057
H 2.794 0.789 0.035
H -0.916 1.493 0.029
H -1.330 0.358 -1.256

## C1C[C@H]2CCNCC[C@@H]2C1, C9H17N

Rotational constants (GHz): 2.291, 1.089, 0.811

27
C1C[C@H]2CCNCC[C@@H]2C1
H -0.369 -2.808 0.331
H -1.006 -0.538 -0.876
H -1.438 1.783 -2.006
H -0.897 2.776 0.094
H 0.527 -2.213 2.591
H 1.183 0.812 0.673
C 0.036 -0.197 -0.813
H -1.780 0.933 1.239
H 1.968 -1.026 -0.454
H -1.135 -0.869 3.005
C 0.156 0.855 0.307
H 0.959 -2.014 -1.504
N 0.445 -1.553 1.832
C -0.365 1.920 -1.851
H 1.428 0.754 -2.151
H -1.610 -1.371 1.392
C 0.347 0.592 -2.084
H -0.438 1.247 2.322
C -0.766 0.613 1.496
H 0.811 2.851 -0.287
H -0.037 2.714 -2.521
C 0.949 -1.395 -0.602
H 0.030 0.078 -2.991
C -0.079 2.228 -0.374
H 1.340 -3.046 0.700
C -0.829 -0.844 1.959
C 0.569 -2.285 0.573